Reaction thermochemistry, computed (gas phase, 298.15 K, machine-learned potential, ±3 kJ/mol):

{"reaction": "N#Cc1cccc(O)n1 + O[N+](=O)[O-] → N#Cc1ccc([N+](=O)[O-])c(O)n1 + O", "type": "nitration of the aromatic ring with nitric acid", "delta_h_kj_per_mol": -102.7, "delta_g_kj_per_mol": -95.7}
{"reaction": "N#Cc1cccc(O)n1 + O → NC(=O)c1cccc(O)n1", "type": "addition of water to the C≡N bond", "delta_h_kj_per_mol": -98.6, "delta_g_kj_per_mol": -51.6}
{"reaction": "N#Cc1cccc(O)n1 + ClCl → N#Cc1ccc(Cl)c(O)n1 + Cl", "type": "chlorination of the aromatic ring", "delta_h_kj_per_mol": -109.0, "delta_g_kj_per_mol": -107.0}
{"reaction": "N#Cc1cccc(O)n1 + O[N+](=O)[O-] → N#Cc1nc(O)ccc1[N+](=O)[O-] + O", "type": "nitration of the aromatic ring with nitric acid", "delta_h_kj_per_mol": -92.1, "delta_g_kj_per_mol": -86.3}
{"reaction": "N#Cc1cccc(O)n1 + ClCl → N#Cc1nc(O)ccc1Cl + Cl", "type": "chlorination of the aromatic ring", "delta_h_kj_per_mol": -107.9, "delta_g_kj_per_mol": -106.0}
{"reaction": "N#Cc1cccc(S)n1 + ClCl → N#Cc1cc(Cl)cc(S)n1 + Cl", "type": "chlorination of the aromatic ring", "delta_h_kj_per_mol": -116.7, "delta_g_kj_per_mol": -114.8}
{"reaction": "N#Cc1cccc(S)n1 + O[N+](=O)[O-] → N#Cc1ccc([N+](=O)[O-])c(S)n1 + O", "type": "nitration of the aromatic ring with nitric acid", "delta_h_kj_per_mol": -101.9, "delta_g_kj_per_mol": -94.5}
{"reaction": "N#Cc1cccc(S)n1 + O[N+](=O)[O-] → N#Cc1cc([N+](=O)[O-])cc(S)n1 + O", "type": "nitration of the aromatic ring with nitric acid", "delta_h_kj_per_mol": -105.4, "delta_g_kj_per_mol": -99.8}
{"reaction": "N#Cc1cccc(S)n1 + O → NC(=O)c1cccc(S)n1", "type": "addition of water to the C≡N bond", "delta_h_kj_per_mol": -101.5, "delta_g_kj_per_mol": -54.5}
{"reaction": "N#Cc1cccc(S)n1 + ClCl → N#Cc1ccc(Cl)c(S)n1 + Cl", "type": "chlorination of the aromatic ring", "delta_h_kj_per_mol": -116.1, "delta_g_kj_per_mol": -113.3}